Distorted molecules: calculated positions (bohr), displacements from the relaxed shape (bohr), forces (hartree/bohr, ±0.00018) and work on the way back, half of force times distance (hartree); atoms in the order of the SMILES, hydrogens last

C=CC/C=C\C(=O)OCCC#N:

atom x y z dx dy dz Fx Fy Fz work
C1 7.200 -4.700 -0.279 0.000 0.000 0.000 0.0110 -0.0795 0.0080 0.0000
C2 4.876 -3.737 -0.251 0.000 0.000 0.000 -0.0012 -0.0084 0.0009 0.0000
C3 4.293 -0.968 -0.507 0.000 0.000 0.000 0.0014 0.0010 -0.0001 0.0000
C4 3.173 0.010 1.905 0.000 0.000 0.000 0.0003 0.0000 0.0010 0.0000
C5 0.744 0.497 2.421 0.000 0.000 0.000 0.0004 -0.0002 -0.0003 0.0000
C6 -1.355 0.182 0.621 0.000 0.000 0.000 -0.0007 0.0003 0.0003 0.0000
O7 -1.276 -0.741 -1.466 0.000 0.000 0.000 0.0002 -0.0002 -0.0004 0.0000
O8 -3.516 1.092 1.644 0.000 0.000 0.000 0.0003 0.0001 -0.0001 0.0000
C9 -5.699 0.914 0.073 0.000 0.000 0.000 -0.0001 -0.0004 -0.0005 0.0000
C10 -5.737 2.991 -1.919 0.000 0.000 0.000 0.0000 -0.0001 0.0006 0.0000
C11 -5.753 5.509 -0.782 0.000 0.000 0.000 0.0000 0.0011 0.0005 0.0000
N12 -5.777 7.488 0.144 0.000 0.000 0.000 0.0000 -0.0010 -0.0005 0.0000
H13 8.841 -3.505 -0.517 0.000 0.000 0.000 0.0027 -0.0049 0.0004 0.0000
H14 7.618 -7.307 -0.020 0.099 -0.600 0.066 -0.0145 0.0915 -0.0092 0.0285
H15 3.259 -4.971 -0.010 0.000 0.000 0.000 0.0001 0.0006 -0.0001 0.0000
H16 6.042 0.055 -0.884 0.000 0.000 0.000 0.0000 0.0004 -0.0002 0.0000
H17 2.992 -0.673 -2.068 0.000 0.000 0.000 0.0002 -0.0004 -0.0001 0.0000
H18 4.510 0.303 3.432 0.000 0.000 0.000 -0.0003 -0.0001 -0.0004 0.0000
H19 0.211 1.194 4.263 0.000 0.000 0.000 0.0000 0.0000 0.0000 0.0000
H20 -5.740 -0.918 -0.859 0.000 0.000 0.000 0.0001 0.0002 0.0002 0.0000
H21 -7.293 1.096 1.351 0.000 0.000 0.000 0.0000 0.0001 0.0001 0.0000
H22 -7.426 2.779 -3.077 0.000 0.000 0.000 -0.0002 0.0000 -0.0002 0.0000
H23 -4.099 2.807 -3.148 0.000 0.000 0.000 0.0001 -0.0001 -0.0001 0.0000

Sum of the work: 0.0285 hartree. Energy above the relaxed shape: 0.0384 hartree

S[C@H](Br)Cc1cccs1:

atom x y z dx dy dz Fx Fy Fz work
S1 -2.902 -2.853 -3.039 -0.045 0.018 0.179 -0.0105 0.0010 -0.0372 0.0031
C2 -2.519 0.557 -3.097 0.017 0.029 0.030 -0.0134 -0.0022 0.0070 0.0000
Br3 -3.403 1.708 -6.485 -0.045 -0.002 0.025 0.0009 -0.0026 0.0023 0.0000
C4 0.145 1.510 -2.410 0.050 0.047 -0.005 -0.0551 -0.0194 0.0272 0.0019
C5 0.632 0.718 0.241 -0.117 -0.065 -0.018 0.0713 -0.0474 -0.0161 0.0025
C6 2.366 -1.141 1.098 0.090 -0.009 0.008 -0.0367 0.0174 0.0235 0.0016
C7 2.379 -1.384 3.854 0.001 -0.075 0.084 -0.0568 0.0917 -0.0567 0.0058
C8 0.965 0.509 5.108 0.051 0.036 0.180 0.0465 -0.0495 -0.2482 0.0220
S9 -0.493 2.239 2.595 0.080 -0.132 -0.177 -0.0326 0.0385 0.0836 0.0112
H10 -2.023 -3.247 -0.807 0.109 -0.022 0.006 0.0116 -0.0009 0.0293 -0.0007
H11 -4.039 1.304 -1.871 -0.062 -0.041 0.044 0.0138 0.0029 -0.0066 0.0006
H12 1.372 0.680 -3.667 -0.100 0.055 0.019 0.0335 -0.0158 -0.0275 0.0024
H13 0.014 3.471 -2.637 -0.129 -0.037 0.032 0.0078 0.0310 -0.0017 0.0011
H14 3.319 -2.286 -0.243 0.035 0.079 -0.057 0.0103 -0.0114 -0.0034 0.0002
H15 3.406 -2.646 4.729 -0.076 0.042 -0.057 0.0518 -0.0649 0.0457 0.0046
H16 0.552 0.795 6.760 -0.093 0.014 -0.161 -0.0423 0.0315 0.1788 0.0122

Sum of the work: 0.0687 hartree. Energy above the relaxed shape: 0.0639 hartree

C=C(/C=C/C#N)[Si](C)(C)C:

atom x y z dx dy dz Fx Fy Fz work
C1 0.039 3.119 3.576 -0.079 0.184 0.089 0.0328 -0.1193 -0.0953 0.0165
C2 0.653 1.040 1.902 -0.081 -0.060 0.068 -0.0170 0.0495 0.0275 -0.0001
C3 3.102 -0.138 2.355 -0.053 0.029 0.125 -0.0117 -0.0586 -0.0698 0.0049
C4 4.059 -2.126 0.825 -0.047 -0.099 0.045 0.0304 0.0604 0.0873 0.0017
C5 6.525 -3.234 1.266 0.027 -0.083 -0.052 -0.0754 0.0366 -0.0094 0.0023
N6 8.460 -3.976 1.793 0.024 0.105 0.059 0.0612 -0.0261 0.0130 0.0003
Si7 -1.471 0.222 -0.969 0.026 -0.054 -0.145 -0.0201 -0.0024 0.0538 0.0041
C8 -2.582 -3.190 -0.684 -0.064 -0.100 -0.153 0.0784 0.0462 0.1011 0.0126
C9 -4.382 2.324 -0.704 -0.053 -0.039 -0.120 0.0172 0.0313 0.0352 0.0032
C10 0.265 0.819 -3.808 0.188 -0.015 0.126 -0.1024 0.0478 -0.0542 0.0134
H11 1.344 3.464 4.880 -0.023 0.022 -0.153 0.0464 0.0232 0.0588 0.0048
H12 -1.549 4.079 3.296 0.084 0.100 -0.051 -0.0624 0.0418 -0.0047 0.0004
H13 4.179 0.515 3.830 -0.091 0.055 -0.005 0.0264 0.0132 0.0351 0.0009
H14 3.121 -2.739 -0.689 0.008 0.014 0.160 -0.0382 -0.0244 -0.0566 0.0049
H15 -3.446 -3.519 1.173 0.037 -0.117 -0.090 -0.0033 0.0082 -0.0031 0.0004
H16 -3.820 -3.495 -1.973 0.017 0.069 0.073 -0.0770 -0.0324 -0.0902 0.0051
H17 -0.963 -4.396 -0.564 -0.016 0.021 0.070 0.0076 -0.0132 -0.0141 0.0007
H18 -3.874 4.439 -0.880 -0.036 0.086 -0.088 -0.0066 -0.0323 -0.0015 0.0012
H19 -5.719 1.861 -2.146 -0.061 -0.026 -0.060 -0.0114 -0.0018 -0.0077 -0.0006
H20 -5.310 2.192 1.262 -0.004 0.068 0.048 0.0128 -0.0037 -0.0314 0.0009
H21 1.588 -0.383 -4.339 -0.102 0.023 -0.084 0.0687 -0.0522 -0.0191 0.0033
H22 -1.329 0.521 -5.514 -0.064 -0.002 -0.045 0.0358 0.0066 0.0419 0.0021
H23 0.753 2.787 -4.089 0.006 0.008 -0.020 0.0078 0.0017 0.0034 0.0000

Sum of the work: 0.0828 hartree. Energy above the relaxed shape: 0.0833 hartree

O=C(NCCO)Nc1ccc(Cl)cc1:

atom x y z dx dy dz Fx Fy Fz work
O1 -3.106 -0.470 3.833 -0.003 -0.028 -0.007 -0.0104 0.0027 0.0036 0.0000
C2 -2.655 0.621 1.862 -0.062 0.026 0.011 0.0344 -0.0134 -0.0071 0.0013
N3 -4.068 2.569 0.924 0.017 0.036 0.005 -0.0274 0.0046 0.0103 0.0001
C4 -4.356 3.123 -1.786 0.036 -0.025 -0.048 -0.0043 0.0206 0.0287 0.0010
C5 -2.771 5.350 -2.638 0.028 -0.009 -0.029 -0.0054 0.0136 0.0258 0.0005
O6 -0.218 4.597 -2.745 0.012 0.048 -0.041 -0.0099 -0.0281 -0.0020 0.0007
N7 -0.548 0.099 0.390 0.003 0.058 0.032 0.0082 -0.0267 0.0101 0.0006
C8 1.342 -1.876 0.782 0.059 -0.060 -0.021 -0.0530 0.0399 0.0175 0.0029
C9 3.386 -1.775 -0.778 -0.003 0.030 0.013 0.0220 -0.0153 -0.0123 0.0003
C10 5.283 -3.604 -0.529 -0.004 -0.014 -0.001 0.0048 0.0045 -0.0100 0.0000
C11 5.071 -5.411 1.331 -0.008 0.002 -0.015 -0.0142 0.0076 0.0057 0.0000
Cl12 7.450 -7.601 1.682 0.006 0.053 -0.013 0.0012 -0.0048 0.0020 0.0001
C13 2.948 -5.427 2.941 -0.052 0.024 0.003 0.0207 -0.0159 0.0004 0.0007
C14 1.060 -3.651 2.733 -0.035 0.008 0.054 0.0145 -0.0016 -0.0190 0.0008
H15 -5.650 2.775 2.069 -0.025 0.040 0.057 0.0185 -0.0004 -0.0188 0.0008
H16 -4.025 1.510 -2.919 -0.063 0.003 -0.005 0.0085 -0.0187 -0.0110 0.0003
H17 -6.321 3.595 -2.018 0.050 -0.028 0.038 -0.0078 0.0048 -0.0047 0.0004
H18 -3.422 5.931 -4.464 -0.003 -0.022 0.022 -0.0033 0.0059 -0.0137 0.0002
H19 -3.017 6.969 -1.257 0.002 0.042 0.036 0.0012 -0.0183 -0.0152 0.0007
H20 0.860 5.986 -2.669 0.003 -0.010 0.017 0.0158 0.0241 0.0011 0.0001
H21 -0.100 1.400 -0.902 -0.018 0.033 0.032 0.0037 0.0055 -0.0060 0.0000
H22 3.491 -0.397 -2.282 -0.043 -0.011 -0.025 0.0001 0.0015 0.0012 0.0000
H23 6.905 -3.672 -1.806 -0.005 -0.098 -0.041 -0.0064 0.0035 0.0049 0.0003
H24 2.921 -6.925 4.333 0.059 -0.046 -0.057 -0.0052 0.0027 0.0025 0.0003
H25 -0.568 -3.661 3.908 -0.056 0.009 -0.018 -0.0063 0.0015 0.0057 -0.0001

Sum of the work: 0.0120 hartree. Energy above the relaxed shape: 0.0122 hartree

C=C/C=C(/C(=O)OC(C)=O)c1ccc(F)cc1:

atom x y z dx dy dz Fx Fy Fz work
C1 2.790 6.962 0.266 0.002 -0.021 -0.030 -0.0322 -0.0073 0.0111 0.0001
C2 2.648 4.400 0.216 0.037 -0.056 0.006 -0.0198 0.0327 -0.0023 0.0013
C3 0.250 3.131 0.596 0.012 -0.038 -0.067 -0.0046 0.0207 0.0081 0.0007
C4 -0.128 0.637 0.433 0.016 -0.010 -0.075 -0.0184 -0.0042 0.0080 0.0004
C5 -2.627 -0.431 1.187 0.013 0.004 0.005 -0.0200 -0.0043 -0.0005 0.0001
O6 -3.136 -2.659 1.072 0.014 -0.011 -0.029 0.0033 0.0176 0.0034 0.0001
O7 -4.388 1.383 2.086 -0.080 0.020 0.096 0.0382 -0.0148 -0.0139 0.0023
C8 -6.959 0.856 2.288 -0.078 0.033 0.041 0.0502 -0.0556 -0.0718 0.0043
C9 -8.059 -0.878 0.317 -0.002 -0.015 0.013 -0.0030 0.0050 -0.0020 0.0000
O10 -8.016 1.867 3.862 -0.030 -0.006 -0.041 -0.0595 0.0502 0.0771 0.0008
C11 1.819 -1.158 -0.392 0.010 0.022 -0.078 -0.0080 -0.0081 0.0416 0.0018
C12 3.050 -0.781 -2.587 0.011 0.080 0.039 0.0524 -0.0475 -0.0449 0.0025
C13 4.965 -2.598 -3.451 0.075 -0.049 -0.032 -0.0508 0.0299 0.0666 0.0037
C14 5.533 -4.561 -1.774 0.048 -0.002 0.089 -0.0036 0.0404 -0.0627 0.0029
F15 7.176 -6.196 -2.596 -0.095 0.004 0.013 0.0286 -0.0299 -0.0043 0.0014
C16 4.351 -4.896 0.420 0.053 0.051 -0.014 -0.0208 -0.0185 0.0655 0.0015
C17 2.524 -3.159 1.210 0.077 0.092 0.016 0.0006 -0.0104 -0.0166 0.0006
H18 1.092 8.170 0.713 -0.052 0.031 0.040 0.0200 -0.0173 -0.0069 0.0009
H19 4.514 7.932 -0.027 -0.050 -0.003 -0.019 0.0140 0.0064 -0.0025 0.0003
H20 4.275 3.329 -0.206 0.004 0.002 -0.035 0.0154 -0.0111 -0.0025 -0.0001
H21 -1.350 4.337 1.168 -0.012 -0.006 -0.058 0.0098 -0.0075 -0.0032 -0.0001
H22 -7.885 -2.840 0.926 -0.043 -0.021 0.036 0.0029 0.0033 -0.0017 0.0001
H23 -10.075 -0.409 0.211 -0.026 -0.023 0.022 0.0072 -0.0010 -0.0048 0.0001
H24 -7.043 -0.609 -1.481 0.104 0.047 0.044 -0.0093 -0.0042 0.0066 0.0004
H25 2.502 0.696 -3.813 -0.027 -0.015 0.016 -0.0030 0.0145 -0.0111 0.0002
H26 5.928 -2.339 -5.128 0.080 -0.009 0.078 0.0170 0.0019 -0.0318 0.0006
H27 4.864 -6.577 1.590 0.044 -0.029 0.003 -0.0066 0.0187 -0.0105 0.0004
H28 1.473 -3.497 2.908 -0.014 0.045 -0.063 -0.0001 0.0003 0.0060 0.0002

Sum of the work: 0.0279 hartree. Energy above the relaxed shape: 0.0278 hartree